Enthalpies of isomers, computed (gas phase, 298.15 K):

C19H24N2O2 (±1.4 kJ/mol):

isomer: enthalpy above the lowest of these (kJ/mol)
O=C(N[C@H]1CCCCC[C@@H]1CCO)c1cnc2ccccc2c1: 0
O=C(N[C@H]1CCCCC[C@H]1CCO)c1cnc2ccccc2c1: 0

C9H7F3 (±2 kJ/mol):

FC(F)(F)[C@H]1C=CC2=CC=C[C@@H]21: 97
C=Cc1cccc(C(F)(F)F)c1: 4
C#C/C=C/C=C/C=C/C(F)(F)F: 251
C=Cc1ccc(C(F)(F)F)cc1: 3
FC(F)(F)/C=C/c1ccccc1: 0

C7H8F3NO3 (±3 kJ/mol):

CC(=O)CCC(=O)O/N=C/C(F)(F)F: 303
O=C(O)[C@H]1CCN(C(F)(F)F)C(=O)C1: 58
CC(=O)N/C(O)=C\C(=O)CC(F)(F)F: 70
C=CC/C=N/OC(=O)COC(F)(F)F: 374
O=C(O)N1CC[C@H](C(F)(F)F)CC1=O: 0
O=C1CC[C@H]([N+](=O)[O-])C[C@H]1C(F)(F)F: 376
NC(=O)[C@H]1CC[C@@H](OC(F)(F)F)C1=O: 93
COC[C@H]1C(=O)NC(=O)[C@@H]1C(F)(F)F: 96
C=C(C)CC(=O)O/N=C\OC(F)(F)F: 355
CC(=O)C/C=N\C(=O)COC(F)(F)F: 209
O=C1CC[C@H](C(F)(F)F)C[C@H]1[N+](=O)[O-]: 377
CC(=O)C[C@H]1C(=O)N[C@H]1OC(F)(F)F: 157

C11H8F4O3 (±1.2 kJ/mol):

O=C1OC[C@H](OC(F)(F)F)[C@@H]1c1ccc(F)cc1: 2
O=C1OC[C@H](OC(F)(F)F)[C@H]1c1ccc(F)cc1: 0

C15H20F3NO3S2 (±1.4 kJ/mol):

Cc1c([C@H](C)[C@@]2(C=O)CCS[C@@H](OCCS)N2)coc1C(F)(F)F: 6
Cc1c([C@H](C)[C@@]2(C=O)CCS[C@H](OCCS)N2)coc1C(F)(F)F: 0
Cc1c([C@H](C)[C@]2(C=O)CCS[C@H](OCCS)N2)coc1C(F)(F)F: 13
Cc1c([C@H](C)[C@]2(C=O)CCS[C@@H](OCCS)N2)coc1C(F)(F)F: 5

C15H21N3O2S (±4 kJ/mol):

C[C@H]1CSC[C@@H](C(=O)/C=C/N2CCCCc3onnc32)C1: 331
O=C[C@H]1N[C@H](SCc2ccc(CO)nc2)[C@H]2CNCC[C@@H]21: 208
CC(=O)Nc1cc(SC2CCCCCC2)ncc1C(N)=O: 0
CO[C@H]1CC[C@H]2CC[C@H](NC(=O)c3nccnc3SC)[C@H]21: 143